# Tautomeric equilibria, calculated (gas phase, 298.15 K, machine-learned potential, ±2 kJ/mol)

tautomer A: tautomer B | ΔH (A to B) (kJ/mol) | ΔG (A to B) (kJ/mol)
CC(=O)OCNS(=O)(=O)CC(N)=O: CC(=O)OCNS(=O)(=O)CC(=N)O | 64.7 | 66.0
CC(=O)OCNS(=O)(=O)CC(N)=O: C=C(O)OCNS(=O)(=O)C=C(N)O | 188.4 | 190.2
CC(=O)OCNS(=O)(=O)CC(N)=O: C=C(O)OCNS(=O)(=O)CC(N)=O | 115.5 | 118.6
CC(=O)OCNS(=O)(=O)CC(N)=O: C=C(O)OCNS(=O)(=O)CC(=N)O | 155.5 | 162.2
CC(=O)OCNS(=O)(=O)CCO: C=C(O)OCNS(=O)(=O)CCO | 117.2 | 122.9
CC(=O)OCNS(=O)(=O)CCc1ccccc1: C=C(O)OCNS(=O)(=O)CCc1ccccc1 | 106.0 | 112.0
CC(=O)OCNS(=O)(=O)CN: C=C(O)OCNS(=O)(=O)CN | 111.8 | 113.1
CC(=O)OCNS(=O)(=O)CN(C)C: C=C(O)OCNS(=O)(=O)CN(C)C | 105.3 | 110.2
CC(=O)OCNS(=O)(=O)COC(C)=O: C=C(O)OCNS(=O)(=O)COC(=C)O | 238.6 | 239.1
CC(=O)OCNS(=O)(=O)COC(C)=O: C=C(O)OCS(=O)(=O)NCOC(C)=O | 119.5 | 122.4
CC(=O)OCNS(=O)(=O)COC(C)=O: C=C(O)OCNS(=O)(=O)COC(C)=O | 119.0 | 121.0